# Geometry (calculated, isolated molecules, Å, at the energy minimum)

34
C13H16FN3O
H -2.182 -2.056 0.457
C 1.650 2.069 -0.474
H -3.453 -3.108 -2.132
C 2.620 1.172 0.245
H 1.828 1.970 -1.542
C -2.166 -0.928 -1.405
C -2.124 -2.254 -0.614
H -1.306 -2.940 -0.818
H -1.729 -1.071 -2.391
H 0.775 0.225 2.886
N 4.507 -0.356 1.513
C 2.234 0.369 1.319
C -0.281 0.530 -0.917
C 0.074 1.559 1.359
H -4.245 -3.050 -0.547
H 0.301 -0.559 1.381
N 3.890 1.214 -0.171
H 0.468 2.440 1.870
O 0.490 -0.163 -1.561
H -4.137 -0.562 -0.570
C 0.192 1.763 -0.146
F -1.269 1.460 1.732
C -3.524 -2.560 -1.194
C -3.697 -1.044 -1.444
H 3.014 -1.012 2.770
H -0.438 2.609 -0.425
C 3.240 -0.376 1.921
N -1.609 0.272 -0.838
C 0.809 0.315 1.800
C 4.758 0.445 0.477
H -4.214 -0.710 -2.340
H 1.881 3.100 -0.197
H 5.782 0.477 0.130
H -2.138 0.760 -0.134

Structure: O=C(NC1CCC1)[C@@H]1Cc2ncncc2C[C@@H]1F

34
C13H16FN3O
H -2.346 -1.667 1.606
C 0.176 3.309 1.322
C 0.767 1.891 -0.349
C 0.258 0.616 -2.879
H -1.434 -3.727 2.735
O -0.292 -1.930 -1.828
H 2.450 1.637 -1.595
H 0.977 -3.800 1.990
F 1.018 1.547 -3.590
C -1.332 2.968 -0.316
C 0.485 -2.845 2.158
H -1.646 0.598 -1.945
H -0.849 -2.599 3.971
C 1.806 1.008 -0.978
C -1.315 -1.687 1.951
H -0.119 -0.111 -3.593
H -1.339 2.024 -2.921
H -2.308 3.182 -0.736
N 1.090 2.494 0.801
H 0.437 3.793 2.254
N 0.492 -1.226 0.178
C -0.867 -2.815 2.907
H 1.010 -0.516 0.665
C -0.234 -2.184 0.968
N -1.025 3.594 0.819
H -1.045 -0.708 2.349
H -0.640 -2.924 0.283
H 2.448 0.589 -0.204
C 0.390 -1.158 -1.171
H 1.191 -2.148 2.611
C -0.473 2.081 -0.956
C 1.185 -0.058 -1.872
H 1.970 -0.569 -2.434
C -0.887 1.341 -2.202

Structure: O=C(NC1CCC1)[C@@H]1Cc2ncncc2C[C@H]1F

43
C14H25N3O
N -0.395 -1.435 -0.881
C -1.226 0.650 0.230
C -2.565 0.441 -0.500
H -3.557 3.255 -2.249
C -0.739 3.110 -0.201
H 2.679 -3.921 1.713
H -1.273 -1.350 0.974
H 2.843 -3.194 3.328
H 2.953 -0.931 2.278
H -3.179 -0.183 0.160
H 5.155 -2.404 2.702
H 0.704 1.539 -0.003
H -2.253 4.512 -0.771
C -1.689 -1.562 -1.552
H 4.789 -1.092 0.579
C 4.177 -1.965 0.794
N -2.427 -0.328 -1.740
H 0.134 3.762 -0.177
H 5.176 -3.819 1.633
H -1.435 1.017 1.237
C 2.867 -1.757 1.575
H -2.304 2.117 -2.604
C -0.290 1.665 -0.434
H -1.536 -2.031 -2.522
C 0.694 -0.683 1.223
H -4.342 1.398 -1.128
C -1.727 3.672 -1.228
H 3.986 -2.512 -0.131
H -1.170 4.088 -2.071
H 1.392 -2.195 0.101
H 0.219 -0.882 -1.472
C 3.125 -3.105 2.282
C 4.616 -2.932 1.918
H -1.963 0.230 -2.445
N 1.650 -1.561 0.842
H -0.192 1.471 -1.508
C -0.581 -0.732 0.388
H -3.526 2.234 0.183
H -2.298 -2.231 -0.940
H -1.176 3.164 0.799
C -3.363 1.716 -0.766
O 0.802 0.082 2.169
C -2.752 2.682 -1.784

Structure: O=C(NC1CCC1)[C@@H]1NCN[C@@H]2CCCCC[C@@H]21